Calculated electron affinities of radicals (isolated molecules, 298.15 K, from a machine-learned potential, ±0.02 eV):

radical,anion,electron affinity (eV)
[S]c1nc(Cc2ccccc2)co1,[S-]c1nc(Cc2ccccc2)co1,2.788